**Calculated geometry and vibrations (gas phase, Å, at the energy minimum)**

**N#CC/C=C(/c1ccc([N+](=O)[O-])cc1)C1CC1, C13H12N2O2**

Frequencies (harmonic, cm-1): 25, 38, 46, 59, 66, 78, 133, 163, 188, 251, 260, 295, 314, 342, 358, 416, 419, 482, 488, 532, 561, 613, 637, 670, 706, 736, 768, 803, 829, 850, 858, 863, 883, 892, 931, 944, 974, 987, 998, 1001, 1034, 1065, 1092, 1097, 1124, 1134, 1134, 1140, 1202, 1207, 1224, 1236, 1296, 1314, 1324, 1339, 1354, 1386, 1416, 1444, 1473, 1474, 1515, 1534, 1583, 1646, 1648, 1693, 2294, 3067, 3131, 3139, 3143, 3149, 3173, 3198, 3201, 3230, 3235, 3235, 3244
Zero-point energy: 141.6 kcal/mol
Entropy at 298.15 K (vibrations below 60 cm^-1 counted as 60): 530.1 J/(mol K)
Rotational constants (GHz): 1.065, 0.212, 0.188

29
N#CC/C=C(/c1ccc([N+](=O)[O-])cc1)C1CC1 C13H12N2O2
C -2.7650 1.0115 0.4660
C 0.3177 -2.0110 0.3627
H 2.6513 -0.0530 0.4716
C 1.9302 -0.2402 -0.3151
H 3.5645 -0.9026 -1.6751
C -1.8005 0.0539 0.1912
C -0.0700 1.5712 0.8949
C -2.3568 2.2389 0.9637
N 0.5963 -4.5907 -1.9082
N -3.3697 3.2596 1.2540
C 2.4998 -0.7332 -1.6211
H 1.8969 -1.4206 -2.1966
H 1.0818 0.9260 -1.9931
H -3.8128 0.8275 0.2897
C 2.0117 0.6799 -1.5018
C -0.4437 0.3117 0.4145
C 0.5907 -0.7156 0.1484
H -2.1026 -0.8961 -0.2260
H 1.3125 -3.7805 1.0423
H 0.9753 1.7953 1.0512
C -1.0214 2.5386 1.1812
H -0.7469 3.5093 1.5625
O -4.5394 2.9694 1.0519
C 0.9131 -3.9632 -0.9901
O -2.9820 4.3371 1.6814
H 2.7410 1.4746 -1.4788
H -0.6636 -2.2970 0.7202
C 1.2925 -3.1384 0.1612
H 2.2993 -2.7627 -0.0025

**N#CC/C=C(\c1ccc([N+](=O)[O-])cc1)C1CC1, C13H12N2O2**

Frequencies (harmonic, cm-1): 33, 39, 58, 63, 65, 85, 125, 169, 186, 211, 276, 304, 322, 337, 367, 416, 420, 470, 523, 540, 558, 615, 635, 666, 711, 739, 775, 792, 838, 850, 858, 868, 878, 891, 913, 944, 953, 992, 1006, 1032, 1037, 1054, 1081, 1092, 1123, 1134, 1137, 1155, 1200, 1206, 1214, 1234, 1275, 1317, 1327, 1341, 1372, 1386, 1422, 1436, 1472, 1475, 1515, 1534, 1583, 1646, 1648, 1702, 2294, 3063, 3115, 3143, 3155, 3160, 3185, 3193, 3206, 3234, 3234, 3235, 3250
Zero-point energy: 141.7 kcal/mol
Entropy at 298.15 K (vibrations below 60 cm^-1 counted as 60): 529.8 J/(mol K)
Rotational constants (GHz): 0.665, 0.283, 0.209

29
N#CC/C=C(\c1ccc([N+](=O)[O-])cc1)C1CC1 C13H12N2O2
C -0.1965 -0.9451 0.6314
C -0.8522 0.5752 -1.2515
N 0.2368 4.0131 -2.1884
H -0.8839 -1.9810 3.9005
H 0.8180 -0.1151 3.8420
H -1.5549 -0.1736 -1.5907
H -1.1655 -0.0823 2.3637
C -0.2094 -1.9338 3.0601
N -1.9517 -3.0117 -2.7726
C 0.7882 1.3356 0.3413
O -0.4483 4.1596 -3.1893
C -0.7551 1.7781 -1.9386
H 1.5717 3.3169 -0.0062
C 0.9015 2.5396 -0.3370
C -0.0756 0.3333 -0.1139
C 0.2020 -2.3793 -1.4177
H 0.6405 -1.4948 -1.8768
H -1.3517 1.9800 -2.8140
H -0.2880 -3.0322 0.6261
C -0.1231 -2.1422 0.0338
O 1.0080 4.8491 -1.7409
H 1.7530 -1.0404 2.5753
H 1.3807 1.1662 1.2285
C -0.9906 -2.7473 -2.1867
H 0.9234 -3.1917 -1.5089
C -0.4006 -0.8009 2.0982
C 0.7959 -0.8197 3.0248
H 0.1007 -2.8930 2.6767
C 0.1265 2.7375 -1.4693

**N#CC/C=C(\c1cccs1)C1CC1, C11H11NS**

Frequencies (harmonic, cm-1): 23, 47, 64, 87, 109, 151, 190, 218, 269, 315, 365, 375, 459, 498, 507, 569, 618, 662, 668, 713, 764, 787, 818, 839, 851, 871, 883, 918, 936, 949, 963, 1028, 1054, 1058, 1079, 1086, 1102, 1130, 1149, 1184, 1201, 1235, 1243, 1268, 1311, 1367, 1388, 1422, 1471, 1473, 1480, 1517, 1568, 1694, 2298, 3043, 3101, 3139, 3146, 3155, 3183, 3211, 3227, 3234, 3247, 3255
Zero-point energy: 119.0 kcal/mol
Entropy at 298.15 K (vibrations below 60 cm^-1 counted as 60): 470.6 J/(mol K)
Rotational constants (GHz): 0.819, 0.533, 0.365

24
N#CC/C=C(\c1cccs1)C1CC1 C11H11NS
C -0.8814 -0.6120 -0.0718
C 0.1186 0.4616 -0.1650
C -2.9871 -1.9211 -0.1389
H 2.0503 1.0961 -0.6256
H -0.0139 1.4273 2.4005
N 3.5336 -0.6688 -3.1240
C -0.3463 1.8163 0.2489
H -4.0060 -2.2371 -0.2843
H -1.1683 2.2010 -0.3437
H 0.4173 3.8737 0.5406
H 2.4943 -1.5649 -0.3129
S -2.5161 -0.3296 -0.5473
C 1.9235 -1.0549 -1.0923
H -1.2439 2.7330 2.0705
C 0.5923 2.8424 0.8051
H 0.1943 -2.2733 0.7907
C -0.3999 2.1646 1.7122
C -0.7366 -1.8945 0.3967
H -2.0284 -3.6688 0.6866
C -1.9413 -2.6452 0.3573
H 1.6312 2.5748 0.9216
H 1.1210 -1.7264 -1.3956
C 2.8222 -0.8488 -2.2309
C 1.3707 0.2546 -0.5984